Bonds broken and formed (calculated, gas phase, 298.15 K, bond dissociation enthalpies in kJ/mol, ±2 kJ/mol)

COC(=O)c1nc(C(C)(C)C)cs1 + [H][H] -> CC(C)(C)c1csc(C=O)n1 + CO: ΔH 27.4 kJ/mol
  broken: C-O in COC(=O)c1nc(C(C)(C)C)cs1 417.4, H-H in [H][H] 435.4
  formed: C-H in CC(C)(C)c1csc(C=O)n1 387.3, O-H in CO 438.1

COC(=O)c1nc(C(C)C)cs1 + S -> CS + CCc1csc(C(=O)OC)n1: ΔH 26.2 kJ/mol
  broken: C-C in COC(=O)c1nc(C(C)C)cs1 327.2, S-H in S 380.5
  formed: C-S in CS 311.1, C-H in CCc1csc(C(=O)OC)n1 370.4

COC(=O)c1nc(C(N)=O)cs1 + F -> CF + NC(=O)c1csc(C(=O)O)n1: ΔH 18.2 kJ/mol
  broken: C-O in COC(=O)c1nc(C(N)=O)cs1 376.5, F-H in F 570.3
  formed: C-F in CF 461.5, O-H in NC(=O)c1csc(C(=O)O)n1 467.1